# Computed conformers of C#CCC(=O)c1cccc(S)c1 (gas phase, atoms numbered as in the SMILES, hydrogens last, machine-learned potential, ±0.4 kJ/mol)

conformer: shape | ΔE (kJ/mol)
1: C2-C3-C4-O5 114°; C3-C4-C6-C7 -2°; C9-C10-S11-H19 179° | 0.0
2: C2-C3-C4-O5 115°; C3-C4-C6-C7 -179°; C9-C10-S11-H19 -176° | 1.0
3: C2-C3-C4-O5 115°; C3-C4-C6-C7 178°; C9-C10-S11-H19 2° | 1.3
4: C2-C3-C4-O5 -114°; C3-C4-C6-C7 3°; C9-C10-S11-H19 4° | 1.3